Isomers (computed, gas phase, 298.15 K, ±1.5 kJ/mol)

C16H20

isomer,relative enthalpy (kJ/mol)
CC#C[C@H]1CC[C@@H](c2ccc(C)cc2)CC1,0.0
CC#C[C@H]1CC[C@H](c2ccc(C)cc2)CC1,0.1

C4H8N2O4

isomer,relative enthalpy (kJ/mol)
CN(C[N+](=O)[O-])C(=O)CO,6.9
CN(CO)C(=O)C[N+](=O)[O-],14.7
NC[C@@H](O)C(=O)C[N+](=O)[O-],40.4
N[C@@H](O)CC(=O)C[N+](=O)[O-],18.9
CC(=O)[C@@](N)(O)C[N+](=O)[O-],0.0